# Computed deprotonation enthalpies (gas phase, 298.15 K, ±0.02 eV)

## CS(=O)(=O)C1C=CCCC1

| ion formed | atom | deprotonation enthalpy (eV) |
| --- | --- | --- |
| CS(=O)(=O)[C-]1C=CCCC1 | C | 15.482 |
| [CH2-]S(=O)(=O)C1C=CCCC1 | C | 15.839 |

## CS(=O)(=O)C1C=CCCC1F

| ion formed | atom | deprotonation enthalpy (eV) |
| --- | --- | --- |
| CS(=O)(=O)[C-]1C=CCCC1F | C | 14.981 |
| [CH2-]S(=O)(=O)C1C=CCCC1F | C | 15.634 |